**Bond lengths and angles of CSc1ccc(O)nc1, calculated (gas phase, atoms numbered as in the SMILES, hydrogens last)**

bond: length (Å)
C1-S2: 1.808
S2-C3: 1.765
C3:C4: 1.401
C4:C5: 1.379
C5:C6: 1.398
C6-O7: 1.347
C6:N8: 1.321
N8:C9: 1.340
C9:C3: 1.387

angle: value (degrees)
C1-S2-C3: 99.9
S2-C3-C4: 121.8
S2-C3-C9: 120.5
C4-C3-C9: 117.7
C3-C4-C5: 119.6
C4-C5-C6: 117.5
C5-C6-O7: 118.3
C5-C6-N8: 124.3
O7-C6-N8: 117.4
C6-N8-C9: 117.4
N8-C9-C3: 123.6